Electron affinities of radicals (calculated, gas phase, 298.15 K, ±0.5 kcal/mol)

radical: anion; electron affinity (kcal/mol)
[NH]C(CO)CC1CC1: [NH-]C(CO)CC1CC1; 32.7
C=CCC[C](C)C(=O)O: C=CCC[C-](C)C(=O)O; 37.3
[NH]c1cnc(O)nc1: [NH-]c1cnc(O)nc1; 44.5
NC(C[O])CC1CC1: NC(C[O-])CC1CC1; 48.3
CN(C=O)C[CH]C#N: CN(C=O)C[CH-]C#N; 48.5
COCC=C=C[O]: COCC=C=C[O-]; 48.8
CP(C)[C]1CC1=O: CP(C)[C-]1CC1=O; 49.1
O=C(O)[CH]CN=CO: O=C(O)[CH-]CN=CO; 57.5
Nc1cnc([O])nc1: Nc1cnc([O-])nc1; 60.0
O=C(O)[C](F)C(=O)O: O=C(O)[C-](F)C(=O)O; 72.8
C=CCCC(C)C([O])=O: C=CCCC(C)C(=O)[O-]; 80.2
[O]C(=O)CCN=CO: O=C([O-])CCN=CO; 95.2
[O]C(=O)C(F)C(=O)O: O=C([O-])C(F)C(=O)O; 112.7